Calculated conformers (gas phase, atoms numbered as in the SMILES, hydrogens last, ±0.4 kJ/mol):

O[C@H](c1nc2cnccc2o1)[C@H]1CC[C@@H]2C[C@@H]2C1

conformer	shape	relative energy (kJ/mol)
1	H19-O1-C2-C3 1°; O1-C2-C3-N4 -3°; O1-C2-C12-C13 -58°; hydrogen bond O1-H···N4 2.13 Å	0.00
2	H19-O1-C2-C3 2°; O1-C2-C3-N4 -9°; O1-C2-C12-C13 74°; hydrogen bond O1-H···N4 2.11 Å	3.33
3	H19-O1-C2-C3 39°; O1-C2-C3-N4 -40°; O1-C2-C12-C13 -180°	5.41
4	H19-O1-C2-C3 57°; O1-C2-C3-N4 142°; O1-C2-C12-C13 69°	9.95

O[C@H](c1nc2cnccc2o1)[C@@H]1CC[C@H]2C[C@H]2C1

conformer	shape	relative energy (kJ/mol)
1	H19-O1-C2-C3 1°; O1-C2-C3-N4 -2°; O1-C2-C12-C13 61°; hydrogen bond O1-H···N4 2.13 Å	0.00
2	H19-O1-C2-C3 35°; O1-C2-C3-N4 -37°; O1-C2-C12-C13 -60°	3.44
3	H19-O1-C2-C3 -65°; O1-C2-C3-N4 115°; O1-C2-C12-C13 -63°	6.23
4	H19-O1-C2-C3 -54°; O1-C2-C3-N4 -148°; O1-C2-C12-C13 54°	9.76
5	H19-O1-C2-C3 57°; O1-C2-C3-N4 147°; O1-C2-C12-C13 -171°	11.16

C#CC/C=N\CC(N)=O

conformer	shape	relative energy (kJ/mol)
1	C2-C3-C4-N5 178°; C4-N5-C6-C7 180°; N5-C6-C7-N8 1°; C6-C7-N8-H16 180°	0.00
2	C2-C3-C4-N5 79°; C4-N5-C6-C7 -179°; N5-C6-C7-N8 1°; C6-C7-N8-H16 1°	3.25
3	C2-C3-C4-N5 -114°; C4-N5-C6-C7 173°; N5-C6-C7-N8 1°; C6-C7-N8-H16 0°	3.57

C=C[C@H](N/C=C\COC)c1ccncc1

conformer	shape	relative energy (kJ/mol)
1	C1-C2-C3-N4 -6°; C2-C3-N4-C5 156°; C3-N4-C5-C6 148°; C5-C6-C7-O8 -42°; C6-C7-O8-C9 -68°; hydrogen bond N4-H···O8 2.10 Å	0.00
2	C1-C2-C3-N4 -121°; C2-C3-N4-C5 174°; C3-N4-C5-C6 -155°; C5-C6-C7-O8 41°; C6-C7-O8-C9 66°; hydrogen bond N4-H···O8 2.09 Å	2.36
3	C1-C2-C3-N4 -7°; C2-C3-N4-C5 170°; C3-N4-C5-C6 153°; C5-C6-C7-O8 -40°; C6-C7-O8-C9 179°; hydrogen bond N4-H···O8 2.08 Å	2.40
4	C1-C2-C3-N4 -124°; C2-C3-N4-C5 63°; C3-N4-C5-C6 153°; C5-C6-C7-O8 -40°; C6-C7-O8-C9 -67°; hydrogen bond N4-H···O8 2.08 Å	3.32
5	C1-C2-C3-N4 -123°; C2-C3-N4-C5 63°; C3-N4-C5-C6 154°; C5-C6-C7-O8 -42°; C6-C7-O8-C9 178°; hydrogen bond N4-H···O8 2.06 Å	5.00

CP(C)[C@H]1CC[C@@H](COB(O)c2nnon2)C[C@H](C#N)C1

conformer	shape	relative energy (kJ/mol)
1	C1-P2-C4-C5 75°; C6-C7-C8-O9 -62°; C7-C8-O9-B10 180°; C8-O9-B10-O11 1°; O9-B10-O11-H36 -180°	0.00
2	C1-P2-C4-C5 172°; C6-C7-C8-O9 63°; C7-C8-O9-B10 -118°; C8-O9-B10-O11 -3°; O9-B10-O11-H36 -180°	0.08
3	C1-P2-C4-C5 -86°; C6-C7-C8-O9 -61°; C7-C8-O9-B10 -111°; C8-O9-B10-O11 -3°; O9-B10-O11-H36 180°	2.23
4	C1-P2-C4-C5 -180°; C6-C7-C8-O9 -166°; C7-C8-O9-B10 -116°; C8-O9-B10-O11 1°; O9-B10-O11-H36 -180°	5.28
5	C1-P2-C4-C5 172°; C6-C7-C8-O9 -58°; C7-C8-O9-B10 -85°; C8-O9-B10-O11 -2°; O9-B10-O11-H36 2°	18.06

CP(C)[C@H]1CC[C@@H](COB(O)c2nnon2)C[C@@H](C#N)C1

conformer	shape	relative energy (kJ/mol)
1	C1-P2-C4-C5 76°; C6-C7-C8-O9 64°; C7-C8-O9-B10 -111°; C8-O9-B10-O11 -3°; O9-B10-O11-H36 -179°	0.00
2	C1-P2-C4-C5 75°; C6-C7-C8-O9 -174°; C7-C8-O9-B10 -109°; C8-O9-B10-O11 0°; O9-B10-O11-H36 180°	0.40
3	C1-P2-C4-C5 172°; C6-C7-C8-O9 66°; C7-C8-O9-B10 114°; C8-O9-B10-O11 2°; O9-B10-O11-H36 -180°	1.12
4	C1-P2-C4-C5 75°; C6-C7-C8-O9 -174°; C7-C8-O9-B10 87°; C8-O9-B10-O11 179°; O9-B10-O11-H36 -180°	10.13
5	C1-P2-C4-C5 73°; C6-C7-C8-O9 63°; C7-C8-O9-B10 -121°; C8-O9-B10-O11 -176°; O9-B10-O11-H36 2°	14.54